**Calculated enthalpies of isomers (gas phase, 298.15 K)**

**C6H10ClNO (±0.19 kcal/mol)**

isomer: relative enthalpy (kcal/mol)
N[C@@H]1C[C@@H](Cl)CCC1=O: 0.0
N[C@@H]1C[C@H](Cl)CCC1=O: 0.7

**C15H29NO2S (±0.3 kcal/mol)**

C[C@@H]1CNCC[C@H]1[C@@H](CCC1CCCC1)S(C)(=O)=O: 0.0
C[C@@H]1CNCC[C@@H]1[C@H](CCC1CCCC1)S(C)(=O)=O: 0.6
C[C@@H]1CNCC[C@@H]1[C@@H](CCC1CCCC1)S(C)(=O)=O: 0.7

**C9H7F2N3O4S (±0.3 kcal/mol)**

NS(=O)(=O)c1c(F)c(/C=N/O)nc2c1[C@@](F)(C=O)C2: 0.0
NS(=O)(=O)c1c(F)c(/C=N\O)nc2c1[C@@](F)(C=O)C2: 0.7

**C10H12OS (±0.5 kcal/mol)**

CSC(=O)CCc1ccccc1: 0.0
Sc1cccc(OCC2CC2)c1: 35.6
C=CCc1cccc([S@@](C)=O)c1: 37.0
C=CCc1ccc([S@@](C)=O)cc1: 37.2
OC/C=C/[C@@H]1C[C@@H]1c1cccs1: 46.6